Calculated tautomeric equilibria (isolated molecules, 298.15 K, ±0.3 to 0.7 kcal/mol)

tautomer A: tautomer B, ΔH (A to B) (kcal/mol), ΔG (A to B) (kcal/mol)
O=CCC(O)B(O)O: OC=CC(O)B(O)O, 11.2, 10.8
O=CCC(O)Br: OC=CC(O)Br, 9.5, 9.0
O=CCC(O)CC(=O)O: O=C(O)CC(O)C=CO, 5.9, 6.3
O=CCC(O)CC(=O)O: OC=CC(O)C=C(O)O, 33.1, 33.3
O=CCC(O)CC(=O)O: O=CCC(O)C=C(O)O, 22.9, 23.3
O=CCC(O)CO: OC=CC(O)CO, 7.4, 7.9
O=CCC(O)Cl: OC=CC(O)Cl, 7.6, 7.5
O=CCC(O)S: OC=CC(O)S, 5.9, 5.8
O=CCC(O)[N+](=O)[O-]: [O-][N+](O)=C(O)C=CO, 9.2, 9.2
O=CCC(O)[N+](=O)[O-]: O=CCC(O)=[N+]([O-])O, 9.8, 9.0
O=CCC(O)[N+](=O)[O-]: O=[N+]([O-])C(O)C=CO, 6.0, 6.2
O=CCC(O)c1ccc(C(F)(F)F)cc1: OC=CC(O)c1ccc(C(F)(F)F)cc1, 8.5, 8.7